**Computed enthalpies of isomers (gas phase, 298.15 K)**

C9H15N7OS (±0.3 kcal/mol):

isomer: relative enthalpy (kcal/mol)
CC(=O)N1CN[C@@H]2SCC[C@]21CNc1nnn[nH]1: 14.5
CC(=O)N1CN[C@@H]2SCC[C@@]21CNc1nnn[nH]1: 0.0

C6H8F3NO (±0.2 kcal/mol):

CC(=O)C/C=N\CC(F)(F)F: 4.0
CC(=O)C/C=N/CC(F)(F)F: 0.0

C7H8F2O2 (±0.2 kcal/mol):

C=C/C=C\C(=O)OCC(F)F: 1.6
C=C/C=C/C(=O)OCC(F)F: 0.0

C9H14S2 (±0.5 kcal/mol):

CSc1cscc1C(C)(C)C: 2.1
CSc1ccc(C(C)(C)C)s1: 0.0